## Acidities, computed (isolated molecules, 298.15 K, from a machine-learned potential, ±2 kJ/mol)

### COc1ccc(C=CC=NS(C)(=O)=O)cc1

{"ion_formed": "[CH2-]S(=O)(=O)N=CC=Cc1ccc(OC)cc1", "atom": "C", "deprotonation_enthalpy_kj_per_mol": 1521.1}

### COc1ccc(N=CC=CCCO)cc1

{"ion_formed": "COc1ccc(N=CC=CCC[O-])cc1", "atom": "O", "deprotonation_enthalpy_kj_per_mol": 1514.7}

### CS(=O)(=O)C=CC=N[N+](=O)[O-]

{"ion_formed": "[CH2-]S(=O)(=O)C=CC=N[N+](=O)[O-]", "atom": "C", "deprotonation_enthalpy_kj_per_mol": 1432.4}

### CS(=O)(=O)N=CC=C[N+](=O)[O-]

{"ion_formed": "[CH2-]S(=O)(=O)N=CC=C[N+](=O)[O-]", "atom": "C", "deprotonation_enthalpy_kj_per_mol": 1455.6}

### CS(=O)(=O)N=CC=Cc1cccs1

{"ion_formed": "[CH2-]S(=O)(=O)N=CC=Cc1cccs1", "atom": "C", "deprotonation_enthalpy_kj_per_mol": 1516.5}

### CS(=O)C=CC=Nc1ccc(N)cc1

{"ion_formed": "CS(=O)C=CC=Nc1ccc([NH-])cc1", "atom": "N", "deprotonation_enthalpy_kj_per_mol": 1464.3}
{"ion_formed": "[CH2-]S(=O)C=CC=Nc1ccc(N)cc1", "atom": "C", "deprotonation_enthalpy_kj_per_mol": 1532.4}